Tautomeric equilibria (calculated, isolated molecules, 298.15 K, ±3 kJ/mol)

tautomer A: tautomer B; ΔH (A to B) (kJ/mol); ΔG (A to B) (kJ/mol)
C=CC=C(CC#N)C(=O)C(C)=O: C=CC=C(CC#N)C(=O)C(=C)O; 24.3; 28.8
C=CC=C(CC(C)=O)C(=O)c1ccncc1: C=CCC(=CC(C)=O)C(=O)c1ccncc1; 27.2; 27.0
C=CC=C(CC(C)=O)C(=O)c1ccncc1: C=C(O)C=C(C=CC)C(=O)c1ccncc1; 45.5; 48.9
C=CC=C(CC(C)=O)C(=O)c1ccncc1: C=CCC(=CC(=C)O)C(=O)c1ccncc1; 71.9; 73.9
C=CC=C(CC(C)=O)C(=O)c1ccncc1: C=CC=C(C=C(C)O)C(=O)c1ccncc1; 22.5; 27.2
C=CC=C(CC)C(=O)CC: C=CC=C(CC)C(O)=CC; 45.3; 43.9
C=CC=C(CCl)C(=O)C(C)=O: C=CC=C(CCl)C(=O)C(=C)O; 22.4; 26.8